# Conformers of C#C[C@@H]1CCCC[C@H](OC2CCNCC2)CC1 (calculated, isolated molecules, atoms numbered as in the SMILES, hydrogens last, ±0.1 kcal/mol)

conformer  shape                                                        energy above the lowest (kcal/mol)
1          C7-C8-O9-C10 87°; C8-O9-C10-C11 83°; O9 on C10 axial         0.00
2          C7-C8-O9-C10 178°; C8-O9-C10-C11 180°; O9 on C10 axial       0.61
3          C7-C8-O9-C10 159°; C8-O9-C10-C11 127°; O9 on C10 equatorial  1.97
4          C7-C8-O9-C10 168°; C8-O9-C10-C11 175°; O9 on C10 equatorial  2.14
5          C7-C8-O9-C10 85°; C8-O9-C10-C11 84°; O9 on C10 equatorial    2.15